## Calculated acidities of C#CCCOP(OC)OC (gas phase, 298.15 K, ±2 kJ/mol)

ion formed        atom  deprotonation enthalpy (kJ/mol)
[C-]#CCCOP(OC)OC  C     1571